## Deprotonation enthalpies, computed (gas phase, 298.15 K, ±0.5 kcal/mol)

### Sc1ccc2nc(Cl)[nH]c2c1

ion formed	atom	deprotonation enthalpy (kcal/mol)
Sc1ccc2nc(Cl)[n-]c2c1	N	327.2
[S-]c1ccc2nc(Cl)[nH]c2c1	S	335.3

### c1noc2c1SCN2

ion formed	atom	deprotonation enthalpy (kcal/mol)
c1noc2c1SC[N-]2	N	340.3

### NCNCC(F)(F)F

ion formed	atom	deprotonation enthalpy (kcal/mol)
NC[N-]CC(F)(F)F	N	374.4
[NH-]CNCC(F)(F)F	N	381.9

### N#CCN(C=O)COc1ccccc1

ion formed	atom	deprotonation enthalpy (kcal/mol)
N#C[CH-]N(C=O)COc1ccccc1	C	351.2

### CC(C)(C)CC(Cl)CO

ion formed	atom	deprotonation enthalpy (kcal/mol)
CC(C)(C)CC(Cl)C[O-]	O	364.0